Acidities (calculated, isolated molecules, 298.15 K, machine-learned potential, ±0.5 kcal/mol):

**Fc1ccn(C=Nc2nc(C=CN3CCCCCCC3)n[nH]2)n1**

| ion formed | atom | deprotonation enthalpy (kcal/mol) |
| --- | --- | --- |
| Fc1ccn(C=Nc2nc(C=CN3CCCCCCC3)n[n-]2)n1 | N | 338.2 |

**CC(=O)[SiH2]CS(C)(=O)=O**

| ion formed | atom | deprotonation enthalpy (kcal/mol) |
| --- | --- | --- |
| [CH2-]C(=O)[SiH2]CS(C)(=O)=O | C | 344.1 |
| CC(=O)[SiH2][CH-]S(C)(=O)=O | C | 345.9 |
| [CH2-]S(=O)(=O)C[SiH2]C(C)=O | C | 359.8 |

**COC1CC(NC(C)=O)CCC1=O**

| ion formed | atom | deprotonation enthalpy (kcal/mol) |
| --- | --- | --- |
| COC1CC([N-]C(C)=O)CCC1=O | N | 351.1 |
| CO[C-]1CC(NC(C)=O)CCC1=O | C | 356.6 |
| COC1CC(NC(C)=O)C[CH-]C1=O | C | 357.3 |
| [CH2-]C(=O)NC1CCC(=O)C(OC)C1 | C | 370.6 |

**COC(=O)C=C(C)O**

| ion formed | atom | deprotonation enthalpy (kcal/mol) |
| --- | --- | --- |
| COC(=O)C=C(C)[O-] | O | 345.4 |

**FC(F)(F)Oc1cc[nH]c1S**

| ion formed | atom | deprotonation enthalpy (kcal/mol) |
| --- | --- | --- |
| FC(F)(F)Oc1cc[nH]c1[S-] | S | 332.2 |
| FC(F)(F)Oc1cc[n-]c1S | N | 340.9 |